Calculated bond lengths and angles (isolated molecules, atoms numbered as in the SMILES, hydrogens last):

CC(C)(C)C(=O)CCC(=O)C=O

bond     length (Å)
C1-C2    1.535
C2-C3    1.530
C2-C4    1.523
C2-C5    1.524
C5=O6    1.215
C5-C7    1.517
C7-C8    1.520
C8-C9    1.506
C9=O10   1.211
C9-C11   1.521
C11=O12  1.204

angle       value (degrees)
C1-C2-C3    109.7
C1-C2-C4    109.6
C1-C2-C5    107.3
C3-C2-C4    110.2
C3-C2-C5    110.6
C4-C2-C5    109.5
C2-C5-O6    121.6
C2-C5-C7    118.9
O6-C5-C7    119.4
C5-C7-C8    110.3
C7-C8-C9    109.8
C8-C9-O10   123.4
C8-C9-C11   118.6
O10-C9-C11  118.0

CC(C)(C)C(=O)CCC(=O)c1ccc(N)cc1

bond     length (Å)
C1-C2    1.523
C2-C3    1.534
C2-C4    1.531
C2-C5    1.526
C5=O6    1.213
C5-C7    1.520
C7-C8    1.515
C8-C9    1.517
C9=O10   1.218
C9-C11   1.482
C11:C12  1.396
C12:C13  1.386
C13:C14  1.397
C14-N15  1.387
C14:C16  1.401
C16:C17  1.381
C17:C11  1.398

angle       value (degrees)
C1-C2-C3    109.6
C1-C2-C4    109.9
C1-C2-C5    109.5
C3-C2-C4    109.7
C3-C2-C5    108.2
C4-C2-C5    110.0
C2-C5-O6    121.7
C2-C5-C7    118.2
O6-C5-C7    120.1
C5-C7-C8    111.5
C7-C8-C9    111.2
C8-C9-O10   120.3
C8-C9-C11   118.6
O10-C9-C11  121.1

CC(C)(C)C(=O)CCC(=O)c1ccccc1

bond     length (Å)
C1-C2    1.523
C2-C3    1.531
C2-C4    1.534
C2-C5    1.525
C5=O6    1.212
C5-C7    1.520
C7-C8    1.515
C8-C9    1.514
C9=O10   1.216
C9-C11   1.492
C11:C12  1.395
C12:C13  1.390
C13:C14  1.390
C14:C15  1.393
C15:C16  1.386
C16:C11  1.397

angle       value (degrees)
C1-C2-C3    110.0
C1-C2-C4    109.6
C1-C2-C5    109.5
C3-C2-C4    109.7
C3-C2-C5    110.1
C4-C2-C5    108.0
C2-C5-O6    121.8
C2-C5-C7    118.2
O6-C5-C7    120.0
C5-C7-C8    111.3
C7-C8-C9    111.3
C8-C9-O10   120.6
C8-C9-C11   118.7
O10-C9-C11  120.7

CC(C)C(=O)CCC(=O)C(F)(F)F

bond     length (Å)
C1-C2    1.520
C2-C3    1.533
C2-C4    1.514
C4=O5    1.212
C4-C6    1.517
C6-C7    1.514
C7-C8    1.504
C8=O9    1.202
C8-C10   1.543
C10-F11  1.334
C10-F12  1.341
C10-F13  1.319

angle       value (degrees)
C1-C2-C3    111.1
C1-C2-C4    111.4
C3-C2-C4    107.8
C2-C4-O5    122.4
C2-C4-C6    116.8
O5-C4-C6    120.8
C4-C6-C7    111.7
C6-C7-C8    111.0
C7-C8-O9    125.0
C7-C8-C10   115.4
O9-C8-C10   119.6
C8-C10-F11  110.3
C8-C10-F12  109.6
C8-C10-F13  112.2

CC(C)C(=O)CCC(=O)[C@@H]1CO1

bond     length (Å)
C1-C2    1.533
C2-C3    1.520
C2-C4    1.514
C4=O5    1.214
C4-C6    1.514
C6-C7    1.514
C7-C8    1.511
C8=O9    1.213
C8-C10   1.493
C10-C11  1.468
C11-O12  1.425
O12-C10  1.427

angle        value (degrees)
C1-C2-C3     111.3
C1-C2-C4     107.2
C3-C2-C4     111.5
C2-C4-O5     121.9
C2-C4-C6     116.9
O5-C4-C6     121.2
C4-C6-C7     111.5
C6-C7-C8     110.7
C7-C8-O9     122.3
C7-C8-C10    118.1
O9-C8-C10    119.5
C8-C10-C11   118.5
C8-C10-O12   117.2
C11-C10-O12  59.0

CC(C)C(=O)CCC(=O)CO

bond     length (Å)
C1-C2    1.533
C2-C3    1.520
C2-C4    1.513
C4=O5    1.213
C4-C6    1.514
C6-C7    1.515
C7-C8    1.507
C8=O9    1.214
C8-C10   1.507
C10-O11  1.397

angle       value (degrees)
C1-C2-C3    111.3
C1-C2-C4    107.4
C3-C2-C4    111.6
C2-C4-O5    122.2
C2-C4-C6    116.8
O5-C4-C6    121.0
C4-C6-C7    111.4
C6-C7-C8    111.3
C7-C8-O9    122.4
C7-C8-C10   117.7
O9-C8-C10   119.9
C8-C10-O11  111.7